**Enthalpies of homolysis, calculated (gas phase, 298.15 K, ±1.7 kJ/mol)**

C[SiH2]C1CC1

bond: radicals formed; enthalpy of homolysis (kJ/mol)
- C-Si: [CH3] + [SiH2]C1CC1; 376.7
- C-Si: C[SiH2] + [CH]1CC1; 406.0
- C-H: [CH2][SiH2]C1CC1 + [H]; 423.7
- Si-H: C[SiH]C1CC1 + [H]; 389.8
- C-H: C[SiH2][C]1CC1 + [H]; 428.7
- C-H: C[SiH2]C1[CH]C1 + [H]; 451.0

C[SiH2]C1CO1

- C-Si: [CH3] + [SiH2]C1CO1; 379.2
- C-Si: C[SiH2] + [CH]1CO1; 376.6
- C-H: [CH2][SiH2]C1CO1 + [H]; 424.1
- Si-H: C[SiH]C1CO1 + [H]; 389.5
- C-H: C[SiH2][C]1CO1 + [H]; 403.8
- C-H: C[SiH2]C1[CH]O1 + [H]; 432.9

C[SiH2]CC(C)=O

- C-Si: [CH3] + CC(=O)C[SiH2]; 381.3
- C-Si: C[SiH2] + [CH2]C(C)=O; 355.1
- C-C: [CH2][SiH2]C + C[C]=O; 349.9
- C-C: C[SiH2]C[C]=O + [CH3]; 352.2
- C-H: [CH2][SiH2]CC(C)=O + [H]; 424.3
- Si-H: C[SiH]CC(C)=O + [H]; 388.6
- C-H: C[SiH2][CH]C(C)=O + [H]; 396.8
- C-H: [CH2]C(=O)C[SiH2]C + [H]; 403.9

C[SiH2]CCO

- C-Si: [CH3] + OCC[SiH2]; 379.0
- C-Si: C[SiH2] + [CH2]CO; 367.8
- C-C: [CH2][SiH2]C + [CH2]O; 351.2
- C-O: [CH2]C[SiH2]C + [OH]; 385.1
- C-H: [CH2][SiH2]CCO + [H]; 423.4
- Si-H: C[SiH]CCO + [H]; 391.4
- C-H: C[SiH2][CH]CO + [H]; 412.1
- C-H: C[SiH2]C[CH]O + [H]; 391.9
- O-H: C[SiH2]CC[O] + [H]; 443.1